## Conformers, calculated (isolated molecules, atoms numbered as in the SMILES, hydrogens last, machine-learned potential, ±0.004 eV)

### C[S@](=O)[C@H]1CC[C@@H](C2CC2)C1

conformer,shape,ΔE (eV)
1,C1-S2-C4-C5 62°; C6-C7-C8-C9 -155°,0.000
2,C1-S2-C4-C5 174°; C6-C7-C8-C9 -86°,0.007
3,C1-S2-C4-C5 68°; C6-C7-C8-C9 -87°,0.009
4,C1-S2-C4-C5 71°; C6-C7-C8-C9 44°,0.054
5,C1-S2-C4-C5 174°; C6-C7-C8-C9 -88°,0.058

### C[S@](=O)[C@@H]1CC[C@H](C2CC2)C1

conformer,shape,ΔE (eV)
1,C1-S2-C4-C5 -179°; C6-C7-C8-C9 157°,0.000
2,C1-S2-C4-C5 -176°; C6-C7-C8-C9 -73°,0.036
3,C1-S2-C4-C5 -178°; C6-C7-C8-C9 -48°,0.036
4,C1-S2-C4-C5 -69°; C6-C7-C8-C9 86°,0.044
5,C1-S2-C4-C5 -70°; C6-C7-C8-C9 86°,0.044

### C[S@](=O)[C@@H]1CC[C@@H](C2CC2)C1

conformer,shape,ΔE (eV)
1,C1-S2-C4-C5 -173°; C6-C7-C8-C9 -88°,0.000
2,C1-S2-C4-C5 -72°; C6-C7-C8-C9 -158°,0.003
3,C1-S2-C4-C5 -72°; C6-C7-C8-C9 -89°,0.049
4,C1-S2-C4-C5 -73°; C6-C7-C8-C9 148°,0.052
5,C1-S2-C4-C5 -70°; C6-C7-C8-C9 42°,0.053

### O[C@H](Cc1ccccc1)C[C@H]1CO1

conformer,shape,ΔE (eV)
1,H14-O1-C2-C3 170°; O1-C2-C3-C4 172°; C2-C3-C4-C5 103°; O1-C2-C10-C11 -65°; C2-C10-C11-C12 -33°; hydrogen bond O1-H···O13 1.97 Å,0.000
2,H14-O1-C2-C3 -57°; O1-C2-C3-C4 60°; C2-C3-C4-C5 -100°; O1-C2-C10-C11 -66°; C2-C10-C11-C12 -144°,0.015
3,H14-O1-C2-C3 166°; O1-C2-C3-C4 -71°; C2-C3-C4-C5 -108°; O1-C2-C10-C11 -64°; C2-C10-C11-C12 -28°; hydrogen bond O1-H···O13 1.94 Å,0.027
4,H14-O1-C2-C3 -52°; O1-C2-C3-C4 60°; C2-C3-C4-C5 -96°; O1-C2-C10-C11 -172°; C2-C10-C11-C12 -151°,0.032
5,H14-O1-C2-C3 82°; O1-C2-C3-C4 176°; C2-C3-C4-C5 -64°; O1-C2-C10-C11 71°; C2-C10-C11-C12 -124°; hydrogen bond O1-H···O13 2.02 Å,0.032